**Computed conformers of C=C/C=C(/Br)C(=O)O (isolated molecules, atoms numbered as in the SMILES, hydrogens last, machine-learned potential, ±0.4 kJ/mol)**

conformer: shape, energy above the lowest (kJ/mol)
- 1: C1-C2-C3-C4 -179°; C3-C4-C6-O7 0°; C4-C6-O8-H13 -180°, 0.0
- 2: C1-C2-C3-C4 180°; C3-C4-C6-O7 -179°; C4-C6-O8-H13 -180°, 4.8
- 3: C1-C2-C3-C4 -179°; C3-C4-C6-O7 0°; C4-C6-O8-H13 0°, 6.5
- 4: C1-C2-C3-C4 42°; C3-C4-C6-O7 -113°; C4-C6-O8-H13 -180°, 24.4
- 5: C1-C2-C3-C4 178°; C3-C4-C6-O7 127°; C4-C6-O8-H13 -6°, 24.4